**Reaction enthalpies from bond strengths, computed (isolated molecules, 298.15 K, bond dissociation enthalpies in kJ/mol, machine-learned potential, ±3 kJ/mol)**

O=S(=O)(NCF)c1cccc(S)c1 + ClCl -> Cl + O=S(=O)(NCF)c1cc(S)cc(Cl)c1; broken H-C in O=S(=O)(NCF)c1cccc(S)c1 473.9, Cl-Cl in ClCl 242.0; formed H-Cl in Cl 431.1, C-Cl in O=S(=O)(NCF)c1cc(S)cc(Cl)c1 401.8; ΔH 715.9 - 832.9 = -117.0 kJ/mol